Vibrations (calculated, gas phase, harmonic):

O/N=C/[C@]12CCC[C@@]1(B(O)O)NC[C@H]2C(F)F, C9H15BF2N2O3

Harmonic vibrations (cm^-1): 40, 61, 72, 90, 105, 123, 135, 171, 182, 204, 228, 275, 294, 311, 335, 345, 356, 393, 412, 462, 512, 542, 555, 577, 618, 643, 671, 680, 693, 705, 758, 795, 848, 873, 905, 932, 956, 966, 977, 982, 1002, 1030, 1039, 1046, 1055, 1077, 1083, 1110, 1115, 1156, 1166, 1176, 1191, 1234, 1245, 1270, 1282, 1302, 1314, 1327, 1335, 1342, 1357, 1381, 1415, 1419, 1425, 1434, 1439, 1490, 1494, 1505, 1518, 1528, 1684, 3060, 3067, 3076, 3083, 3093, 3101, 3106, 3116, 3128, 3130, 3136, 3461, 3804, 3843, 3843
Zero-point energy: 162.7 kcal/mol
Entropy at 298.15 K (vibrations below 60 cm^-1 counted as 60): 533.0 J/(mol K)
Rotational constants (GHz): 0.622, 0.410, 0.333

O/N=C\[C@]12CCC[C@]13CCC[C@@H]3NC[C@@H]2/N=N/c1nsc(Br)n1, C14H19BrN6OS

Harmonic vibrations (cm^-1): 10, 20, 30, 60, 67, 78, 98, 124, 146, 178, 187, 198, 219, 230, 240, 254, 263, 297, 314, 315, 340, 375, 399, 418, 434, 456, 478, 498, 535, 548, 557, 608, 650, 665, 677, 731, 741, 746, 772, 785, 814, 817, 832, 853, 860, 862, 884, 896, 916, 927, 937, 942, 960, 975, 991, 1009, 1029, 1043, 1057, 1064, 1076, 1089, 1094, 1127, 1152, 1166, 1170, 1178, 1222, 1233, 1248, 1257, 1275, 1283, 1286, 1305, 1311, 1314, 1326, 1335, 1338, 1342, 1349, 1356, 1363, 1368, 1381, 1385, 1391, 1422, 1484, 1489, 1495, 1500, 1504, 1512, 1514, 1524, 1527, 1577, 1696, 3033, 3038, 3043, 3049, 3054, 3059, 3064, 3073, 3086, 3091, 3094, 3095, 3106, 3109, 3119, 3138, 3180, 3508, 3842
Zero-point energy: 211.8 kcal/mol
Entropy at 298.15 K (vibrations below 60 cm^-1 counted as 60): 627.3 J/(mol K)
Rotational constants (GHz): 0.343, 0.112, 0.097

O/N=C/[C@]12CCC[C@@H]1C[C@H](/N=C\c1ocnc1F)CC2, C14H18FN3O2

Harmonic vibrations (cm^-1): 22, 32, 40, 75, 87, 123, 138, 153, 164, 208, 216, 237, 280, 293, 315, 337, 354, 396, 400, 417, 434, 478, 483, 531, 543, 572, 604, 631, 641, 662, 685, 719, 769, 787, 806, 846, 853, 879, 888, 914, 934, 941, 951, 960, 968, 988, 992, 1013, 1025, 1045, 1087, 1099, 1105, 1112, 1138, 1158, 1170, 1179, 1187, 1221, 1226, 1256, 1278, 1279, 1282, 1295, 1302, 1317, 1319, 1329, 1339, 1351, 1357, 1370, 1374, 1399, 1405, 1415, 1442, 1444, 1485, 1492, 1496, 1499, 1510, 1516, 1545, 1644, 1691, 1697, 2974, 3020, 3025, 3038, 3046, 3048, 3048, 3069, 3074, 3081, 3092, 3097, 3115, 3117, 3123, 3128, 3290, 3845
Zero-point energy: 197.1 kcal/mol
Entropy at 298.15 K (vibrations below 60 cm^-1 counted as 60): 561.3 J/(mol K)
Rotational constants (GHz): 0.782, 0.158, 0.145

O/N=C/[C@]12CCCC[C@H](S)[C@@]1(O)CNCS2, C10H18N2O2S2

Harmonic vibrations (cm^-1): 60, 84, 110, 127, 134, 174, 187, 215, 224, 233, 271, 276, 290, 316, 338, 342, 364, 377, 390, 402, 418, 439, 482, 506, 543, 567, 589, 626, 677, 680, 729, 762, 794, 830, 853, 864, 905, 916, 953, 968, 973, 981, 1011, 1015, 1038, 1074, 1097, 1116, 1124, 1148, 1161, 1178, 1182, 1212, 1236, 1251, 1270, 1282, 1291, 1306, 1332, 1342, 1353, 1371, 1378, 1388, 1396, 1413, 1423, 1444, 1471, 1480, 1490, 1494, 1502, 1506, 1510, 1689, 2707, 3029, 3036, 3044, 3051, 3052, 3066, 3070, 3084, 3087, 3094, 3104, 3113, 3126, 3148, 3538, 3698, 3837
Zero-point energy: 178.4 kcal/mol
Entropy at 298.15 K (vibrations below 60 cm^-1 counted as 60): 520.7 J/(mol K)
Rotational constants (GHz): 0.548, 0.392, 0.352

O/N=C/[C@]12CCCC[C@@H](S)[C@]1(O)CNCS2, C10H18N2O2S2

Harmonic vibrations (cm^-1): 67, 74, 109, 127, 149, 188, 197, 214, 224, 235, 258, 268, 294, 304, 313, 321, 374, 384, 393, 398, 407, 423, 478, 478, 498, 570, 590, 640, 683, 712, 717, 759, 783, 808, 871, 882, 898, 919, 954, 956, 965, 976, 982, 1011, 1040, 1072, 1097, 1102, 1123, 1143, 1162, 1184, 1191, 1225, 1236, 1268, 1276, 1288, 1297, 1305, 1324, 1334, 1362, 1368, 1373, 1388, 1396, 1405, 1410, 1436, 1469, 1484, 1495, 1495, 1504, 1506, 1512, 1692, 2711, 3031, 3039, 3043, 3046, 3061, 3066, 3069, 3087, 3088, 3100, 3108, 3115, 3128, 3150, 3529, 3710, 3839
Zero-point energy: 178.3 kcal/mol
Entropy at 298.15 K (vibrations below 60 cm^-1 counted as 60): 521.6 J/(mol K)
Rotational constants (GHz): 0.509, 0.429, 0.351

O/N=C/[C@]12CCCC[C@@H](S)[C@@]1(O)CNCS2, C10H18N2O2S2

Harmonic vibrations (cm^-1): 79, 87, 93, 136, 145, 167, 183, 193, 223, 253, 260, 277, 303, 313, 325, 348, 364, 375, 394, 419, 425, 450, 458, 522, 530, 557, 565, 658, 680, 699, 760, 808, 814, 839, 865, 881, 900, 925, 942, 965, 975, 980, 994, 1005, 1041, 1071, 1095, 1101, 1129, 1137, 1158, 1174, 1188, 1220, 1232, 1246, 1280, 1299, 1314, 1316, 1332, 1348, 1363, 1371, 1381, 1393, 1405, 1419, 1423, 1438, 1482, 1485, 1491, 1498, 1498, 1508, 1536, 1686, 2660, 3028, 3034, 3035, 3042, 3044, 3054, 3058, 3074, 3083, 3094, 3103, 3111, 3119, 3121, 3556, 3699, 3836
Zero-point energy: 178.6 kcal/mol
Entropy at 298.15 K (vibrations below 60 cm^-1 counted as 60): 518.2 J/(mol K)
Rotational constants (GHz): 0.619, 0.408, 0.340